Enthalpies of homolysis, computed (gas phase, 298.15 K, some bonds left out, machine-learned potential, ±0.5 kcal/mol)

CC(C)c1ccnnn1:

bond: radicals formed, enthalpy of homolysis (kcal/mol)
C-H: CC(C)c1[c]cnnn1 + [H], 110.7
C-H: CC(C)c1c[c]nnn1 + [H], 107.1
C-H: [CH2]C(C)c1ccnnn1 + [H], 102.1
C-C: C[CH]C + [c]1ccnnn1, 99.1
C-H: C[C](C)c1ccnnn1 + [H], 86.1
C-C: [CH3] + C[CH]c1ccnnn1, 77.7

CC(C)(C)C(=O)CC=O:

C-H: [CH2]C(C)(C)C(=O)CC=O + [H], 101.3
C-H: CC(C)(C)C(=O)C[C]=O + [H], 90.0
C-H: CC(C)(C)C(=O)[CH]C=O + [H], 89.9
C-C: C[C](C)C + O=[C]CC=O, 81.3
C-C: [CH3] + C[C](C)C(=O)CC=O, 77.3
C-C: [CH2]C(=O)C(C)(C)C + [CH]=O, 76.7
C-C: CC(C)(C)[C]=O + [CH2]C=O, 74.3

CNS(=O)(=O)c1onc(C(F)(F)F)c1CC(F)(F)F:

C-F: CNS(=O)(=O)c1onc(C(F)(F)F)c1C[C](F)F + [F], 127.9
C-F: CNS(=O)(=O)c1onc([C](F)F)c1CC(F)(F)F + [F], 119.8
C-C: CNS(=O)(=O)c1[c]c(C(F)(F)F)no1 + [CH2]C(F)(F)F, 116.9
C-C: CNS(=O)(=O)c1on[c]c1CC(F)(F)F + F[C](F)F, 109.4
N-H: C[N]S(=O)(=O)c1onc(C(F)(F)F)c1CC(F)(F)F + [H], 105.0
C-H: CNS(=O)(=O)c1onc(C(F)(F)F)c1[CH]C(F)(F)F + [H], 99.1
C-H: [CH2]NS(=O)(=O)c1onc(C(F)(F)F)c1CC(F)(F)F + [H], 97.0
C-N: [CH3] + [NH]S(=O)(=O)c1onc(C(F)(F)F)c1CC(F)(F)F, 93.0
C-C: [CH2]c1c(C(F)(F)F)noc1S(=O)(=O)NC + F[C](F)F, 88.9
C-S: CN[S](=O)=O + FC(F)(F)Cc1[c]onc1C(F)(F)F, 87.2
N-S: C[NH] + O=[S](=O)c1onc(C(F)(F)F)c1CC(F)(F)F, 80.2

CN(C)N1CCC(Cl)CC1=O:

C-H: CN(C)N1C[CH]C(Cl)CC1=O + [H], 98.8
C-H: CN(C)N1CC[C](Cl)CC1=O + [H], 97.1
C-H: [CH2]N(C)N1CCC(Cl)CC1=O + [H], 95.6
C-H: CN(C)N1CCC(Cl)[CH]C1=O + [H], 94.5
C-H: CN(C)N1[CH]CC(Cl)CC1=O + [H], 91.8
C-Cl: CN(C)N1CC[CH]CC1=O + [Cl], 85.1
C-N: [CH3] + C[N]N1CCC(Cl)CC1=O, 70.4
N-N: C[N]C + O=C1CC(Cl)CC[N]1, 69.3

COC(=O)c1cccc2c1NCCC([N+](=O)[O-])S2:

C-H: COC(=O)c1c[c]cc2c1NCCC([N+](=O)[O-])S2 + [H], 114.0
C-H: COC(=O)c1cc[c]c2c1NCCC([N+](=O)[O-])S2 + [H], 113.3
C-H: COC(=O)c1[c]ccc2c1NCCC([N+](=O)[O-])S2 + [H], 113.2
C-C: CO[C]=O + O=[N+]([O-])C1CCNc2[c]cccc2S1, 109.2
C-H: COC(=O)c1cccc2c1NC[CH]C([N+](=O)[O-])S2 + [H], 100.1
C-O: C[O] + O=[C]c1cccc2c1NCCC([N+](=O)[O-])S2, 100.0
C-H: [CH2]OC(=O)c1cccc2c1NCCC([N+](=O)[O-])S2 + [H], 99.7
N-H: COC(=O)c1cccc2c1[N]CCC([N+](=O)[O-])S2 + [H], 96.4
C-H: COC(=O)c1cccc2c1N[CH]CC([N+](=O)[O-])S2 + [H], 92.9
C-O: [CH3] + [O]C(=O)c1cccc2c1NCCC([N+](=O)[O-])S2, 88.2
C-H: COC(=O)c1cccc2c1NCC[C]([N+](=O)[O-])S2 + [H], 85.7

CSc1ccc2cc(CO)oc2c1:

C-H: CSc1ccc2[c]c(CO)oc2c1 + [H], 120.2
C-H: CSc1[c]c2oc(CO)cc2cc1 + [H], 114.6
C-H: CSc1c[c]c2cc(CO)oc2c1 + [H], 113.4
C-H: CSc1[c]cc2cc(CO)oc2c1 + [H], 113.1
C-C: CSc1ccc2c[c]oc2c1 + [CH2]O, 108.1
O-H: CSc1ccc2cc(C[O])oc2c1 + [H], 106.7
C-H: [CH2]Sc1ccc2cc(CO)oc2c1 + [H], 93.8
C-S: C[S] + OCc1cc2cc[c]cc2o1, 86.6
C-H: CSc1ccc2cc([CH]O)oc2c1 + [H], 79.6
C-O: [CH2]c1cc2ccc(SC)cc2o1 + [OH], 76.4
C-S: [CH3] + OCc1cc2ccc([S])cc2o1, 65.9

Fc1cnc(-c2ccccc2)cn1:

C-F: [F] + [c]1cnc(-c2ccccc2)cn1, 125.2
C-C: Fc1cn[c]cn1 + [c]1ccccc1, 116.2
C-H: Fc1cnc(-c2cc[c]cc2)cn1 + [H], 113.0
C-H: Fc1cnc(-c2c[c]ccc2)cn1 + [H], 113.0
C-H: Fc1cnc(-c2[c]cccc2)cn1 + [H], 111.6
C-H: Fc1[c]nc(-c2ccccc2)cn1 + [H], 107.9
C-H: Fc1cnc(-c2ccccc2)[c]n1 + [H], 107.1

C=CC(C=O)C1CO1:

C-H: [CH]=CC(C=O)C1CO1 + [H], 111.1
C-H: C=[C]C(C=O)C1CO1 + [H], 108.4
C-H: C=CC(C=O)C1[CH]O1 + [H], 103.9
C-H: C=CC(C=O)[C]1CO1 + [H], 102.6
C-H: C=CC([C]=O)C1CO1 + [H], 89.5
C-C: [CH]=C + O=C[CH]C1CO1, 88.4
C-H: C=C[C](C=O)C1CO1 + [H], 78.0
C-C: C=C[CH]C=O + [CH]1CO1, 74.2
C-C: C=C[CH]C1CO1 + [CH]=O, 65.5